Distorted molecules: calculated positions (Å) and forces (meV/Å, ±9); atoms in the order of the SMILES, hydrogens last

**COCC[C@@H](OC(C)=O)c1ccc(F)cc1**

Energy above the relaxed shape: 592 meV

{"atoms": ["C", "O", "C", "C", "C", "O", "C", "C", "O", "C", "C", "C", "C", "F", "C", "C", "H", "H", "H", "H", "H", "H", "H", "H", "H", "H", "H", "H", "H", "H", "H"],
 "positions": [[1.669, 2.386, 3.252], [1.361, 1.212, 2.482], [1.963, 1.199, 1.222], [1.563, -0.013, 0.473], [0.111, -0.027, 0.176], [-0.208, 1.069, -0.668], [-1.484, 1.463, -0.704], [-1.7, 2.637, -1.624], [-2.365, 1.02, 0.046], [-0.339, -1.344, -0.464], [0.089, -1.614, -1.783], [-0.3, -2.79, -2.376], [-1.112, -3.678, -1.659], [-1.51, -4.86, -2.223], [-1.576, -3.427, -0.381], [-1.204, -2.206, 0.22], [1.333, 3.246, 2.757], [2.72, 2.432, 3.438], [1.114, 2.244, 4.196], [1.733, 2.163, 0.661], [3.053, 1.22, 1.351], [1.817, -0.864, 1.05], [2.101, -0.013, -0.493], [-0.498, 0.071, 1.107], [-1.541, 2.276, -2.637], [-2.708, 3.014, -1.589], [-0.942, 3.389, -1.439], [0.666, -0.955, -2.268], [0.02, -3.055, -3.373], [-2.222, -4.155, 0.168], [-1.557, -1.971, 1.206]],
 "forces": [[-826.0, -2353.0, 583.0], [-348.0, 294.0, 566.0], [959.0, 2241.0, -16.0], [263.0, 900.0, -1342.0], [-2202.0, -1538.0, 1143.0], [298.0, 354.0, -774.0], [-2235.0, 174.0, 2256.0], [479.0, -846.0, -550.0], [1752.0, 464.0, -1650.0], [-38.0, 794.0, -180.0], [-2326.0, -2276.0, 2805.0], [-404.0, -1018.0, -214.0], [-379.0, -561.0, -45.0], [475.0, 800.0, 36.0], [-254.0, 175.0, 726.0], [598.0, -590.0, -1013.0], [-467.0, 1370.0, -748.0], [803.0, 143.0, 186.0], [396.0, 256.0, -424.0], [-30.0, -1049.0, 422.0], [87.0, -110.0, -57.0], [246.0, -985.0, 373.0], [-7.0, -227.0, 475.0], [627.0, 121.0, -574.0], [133.0, 35.0, -221.0], [-121.0, 80.0, 421.0], [-61.0, 192.0, 98.0], [2050.0, 2300.0, -1725.0], [-67.0, -29.0, -18.0], [654.0, 705.0, -766.0], [-56.0, 182.0, 227.0]]}

**N#C[SiH2]OCCO**

Energy above the relaxed shape: 748 meV

{"atoms": ["N", "C", "Si", "O", "C", "C", "O", "H", "H", "H", "H", "H", "H", "H"],
 "positions": [[-2.367, -0.316, -1.941], [-1.986, -0.595, -0.818], [-1.224, -0.971, 0.779], [0.358, -1.137, 0.741], [1.413, -0.172, 0.534], [1.132, 0.785, -0.676], [-0.146, 1.488, -0.286], [-1.585, 0.144, 1.749], [-1.79, -2.205, 1.101], [1.404, 0.411, 1.428], [2.391, -0.728, 0.477], [2.01, 1.461, -0.701], [0.967, 0.128, -1.498], [-0.527, 1.66, -1.122]],
 "forces": [[1616.0, -1289.0, 5028.0], [-1974.0, 1604.0, -6177.0], [-43.0, 2181.0, 1421.0], [1624.0, -143.0, -883.0], [-425.0, -276.0, -430.0], [-573.0, -347.0, 3424.0], [2909.0, -1222.0, 171.0], [-53.0, -710.0, -562.0], [-501.0, -1427.0, 535.0], [344.0, 657.0, 581.0], [-1091.0, 555.0, -271.0], [-801.0, -183.0, -573.0], [-19.0, 135.0, -1113.0], [-1014.0, 463.0, -1151.0]]}